Computed enthalpies of isomers (isolated molecules, 298.15 K, ±0.2 kcal/mol)

C11H12O2

| isomer | relative enthalpy (kcal/mol) |
| --- | --- |
| c1cc(C[C@@H]2CO2)cc([C@@H]2CO2)c1 | 0.0 |
| c1cc(C[C@@H]2CO2)cc([C@H]2CO2)c1 | 0.1 |

C9H15N3O4S

| isomer | relative enthalpy (kcal/mol) |
| --- | --- |
| CS(=O)(=O)[C@@H]1CNC[C@H]1Cc1noc(CO)n1 | 0.0 |
| CS(=O)(=O)[C@@H]1CNC[C@@H]1Cc1noc(CO)n1 | 6.0 |